Electron affinities of radicals (computed, gas phase, 298.15 K, ±1.9 kJ/mol)

{"radical": "C=CC[N]C=C[N+](=O)[O-]", "anion": "C=CC[N-]C=C[N+](=O)[O-]", "electron_affinity_kj_per_mol": 283}
{"radical": "[NH]C(=O)c1cncs1", "anion": "[NH-]C(=O)c1cncs1", "electron_affinity_kj_per_mol": 324}
{"radical": "[O]C(=O)c1ccco1", "anion": "O=C([O-])c1ccco1", "electron_affinity_kj_per_mol": 356}